A molecule relaxed and distorted: computed positions (Å); atoms in the order of the SMILES, hydrogens last

C[Si](C)(C)[C@@H]1CC[C@@H]1c1ccc(Cl)cc1:

0.578 eV higher:
| atom | x (Å) | y (Å) | z (Å) |
| --- | --- | --- | --- |
| C1 | -1.758 | -1.305 | -0.942 |
| Si2 | -1.695 | 0.231 | 0.080 |
| C3 | -3.329 | 1.124 | -0.003 |
| C4 | -1.330 | -0.220 | 1.869 |
| C5 | -0.412 | 1.513 | -0.568 |
| C6 | -0.518 | 1.675 | -2.122 |
| C7 | 0.721 | 0.735 | -2.300 |
| C8 | 1.075 | 1.067 | -0.831 |
| C9 | 1.692 | 0.023 | 0.112 |
| C10 | 2.121 | 0.455 | 1.390 |
| C11 | 2.599 | -0.487 | 2.274 |
| C12 | 2.756 | -1.803 | 1.902 |
| Cl13 | 3.442 | -2.948 | 3.017 |
| C14 | 2.410 | -2.197 | 0.655 |
| C15 | 1.830 | -1.326 | -0.286 |
| H16 | -0.873 | -1.874 | -0.855 |
| H17 | -2.608 | -1.897 | -0.635 |
| H18 | -1.960 | -1.078 | -2.046 |
| H19 | -3.553 | 1.448 | -1.049 |
| H20 | -4.096 | 0.485 | 0.341 |
| H21 | -3.348 | 1.989 | 0.670 |
| H22 | -2.127 | -0.823 | 2.255 |
| H23 | -1.203 | 0.628 | 2.457 |
| H24 | -0.392 | -0.862 | 1.914 |
| H25 | -0.538 | 2.388 | -0.032 |
| H26 | -1.425 | 1.345 | -2.618 |
| H27 | -0.253 | 2.663 | -2.435 |
| H28 | 0.381 | -0.300 | -2.402 |
| H29 | 1.457 | 0.967 | -3.053 |
| H30 | 1.702 | 1.926 | -0.784 |
| H31 | 2.009 | 1.465 | 1.667 |
| H32 | 2.951 | -0.164 | 3.277 |
| H33 | 2.539 | -3.251 | 0.370 |
| H34 | 1.536 | -1.650 | -1.223 |

Relaxed:
| atom | x (Å) | y (Å) | z (Å) |
| --- | --- | --- | --- |
| C1 | -1.779 | -1.303 | -0.965 |
| Si2 | -1.672 | 0.248 | 0.080 |
| C3 | -3.323 | 1.128 | 0.007 |
| C4 | -1.309 | -0.229 | 1.849 |
| C5 | -0.415 | 1.478 | -0.594 |
| C6 | -0.501 | 1.663 | -2.138 |
| C7 | 0.719 | 0.730 | -2.278 |
| C8 | 1.074 | 1.047 | -0.813 |
| C9 | 1.704 | 0.034 | 0.095 |
| C10 | 2.122 | 0.434 | 1.366 |
| C11 | 2.657 | -0.471 | 2.272 |
| C12 | 2.783 | -1.803 | 1.899 |
| Cl13 | 3.445 | -2.944 | 3.021 |
| C14 | 2.398 | -2.227 | 0.637 |
| C15 | 1.862 | -1.304 | -0.258 |
| H16 | -0.879 | -1.912 | -0.883 |
| H17 | -2.620 | -1.912 | -0.627 |
| H18 | -1.943 | -1.073 | -2.019 |
| H19 | -3.567 | 1.436 | -1.011 |
| H20 | -4.126 | 0.479 | 0.360 |
| H21 | -3.317 | 2.022 | 0.632 |
| H22 | -2.132 | -0.823 | 2.251 |
| H23 | -1.195 | 0.651 | 2.485 |
| H24 | -0.396 | -0.820 | 1.930 |
| H25 | -0.530 | 2.398 | -0.013 |
| H26 | -1.421 | 1.362 | -2.641 |
| H27 | -0.260 | 2.684 | -2.434 |
| H28 | 0.396 | -0.303 | -2.399 |
| H29 | 1.462 | 0.962 | -3.037 |
| H30 | 1.686 | 1.954 | -0.794 |
| H31 | 2.019 | 1.473 | 1.656 |
| H32 | 2.971 | -0.155 | 3.256 |
| H33 | 2.519 | -3.263 | 0.357 |
| H34 | 1.571 | -1.641 | -1.243 |